Computed forces (±0.009 eV/Å), one bond to hydrogen stretched or pressed. Atoms in the order of the SMILES, hydrogens last

molecule,bond,relaxed length (Å),length (Å),"force on H, away from its neighbour (eV/Å)",energy above the relaxed shape (eV)
C=C/C=N\C,C1–H6,1.082,1.190,-2.765,0.165
COP(=O)(OC)OCC1CC1,C1–H12,1.088,1.306,-3.943,0.527